**Bond lengths and angles, calculated (gas phase, atoms numbered as in the SMILES, hydrogens last)**

COC(=O)c1ccc(NCc2nccnc2C(C)(C)C)cc1:

bond: length (Å)
C1-O2: 1.429
O2-C3: 1.347
C3=O4: 1.208
C3-C5: 1.476
C5:C6: 1.392
C6:C7: 1.387
C7:C8: 1.402
C8-N9: 1.376
N9-C10: 1.438
C10-C11: 1.513
C11:N12: 1.331
N12:C13: 1.332
C13:C14: 1.380
C14:N15: 1.333
N15:C16: 1.334
C16-C17: 1.530
C17-C18: 1.530
C17-C19: 1.534
C17-C20: 1.535
C8:C21: 1.406
C21:C22: 1.380
C22:C5: 1.399
C16:C11: 1.418

angle: value (degrees)
C1-O2-C3: 114.1
O2-C3-O4: 122.7
O2-C3-C5: 112.5
O4-C3-C5: 124.8
C3-C5-C6: 118.4
C3-C5-C22: 122.7
C6-C5-C22: 119.0
C5-C6-C7: 121.0
C6-C7-C8: 120.2
C7-C8-N9: 122.2
C7-C8-C21: 118.6
N9-C8-C21: 119.2
C8-N9-C10: 120.7
N9-C10-C11: 110.3

COc1ccc(-c2cc(OC)n[nH]2)cc1:

bond: length (Å)
C1-O2: 1.415
O2-C3: 1.358
C3:C4: 1.392
C4:C5: 1.392
C5:C6: 1.392
C6-C7: 1.461
C7:C8: 1.380
C8:C9: 1.410
C9-O10: 1.342
O10-C11: 1.423
C9:N12: 1.323
N12:N13: 1.357
C6:C14: 1.400
C14:C15: 1.383
C15:C3: 1.396
N13:C7: 1.354

angle: value (degrees)
C1-O2-C3: 116.9
O2-C3-C4: 124.5
O2-C3-C15: 115.8
C4-C3-C15: 119.7
C3-C4-C5: 119.6
C4-C5-C6: 121.4
C5-C6-C7: 120.3
C5-C6-C14: 118.3
C7-C6-C14: 121.4
C6-C7-C8: 131.3
C6-C7-N13: 122.5
C8-C7-N13: 106.2
C7-C8-C9: 104.2
C8-C9-O10: 124.2

Fc1ocnc1Cc1nnon1:

bond: length (Å)
F1-C2: 1.306
C2:O3: 1.346
O3:C4: 1.362
C4:N5: 1.285
N5:C6: 1.397
C6-C7: 1.488
C7-C8: 1.489
C8:N9: 1.383
N9:N10: 1.253
N10:O11: 1.391
O11:N12: 1.356
C6:C2: 1.345
N12:C8: 1.297

angle: value (degrees)
F1-C2-O3: 116.0
F1-C2-C6: 133.2
O3-C2-C6: 110.8
C2-O3-C4: 102.8
O3-C4-N5: 114.7
C4-N5-C6: 104.8
N5-C6-C7: 123.1
N5-C6-C2: 106.9
C7-C6-C2: 130.1
C6-C7-C8: 111.8
C7-C8-N9: 123.5
C7-C8-N12: 125.2
N9-C8-N12: 111.3
C8-N9-N10: 107.4

NN(/C=N/O)/C(=N/c1nnn[nH]1)c1cocc1F:

bond: length (Å)
N1-N2: 1.402
N2-C3: 1.386
C3=N4: 1.276
N4-O5: 1.404
N2-C6: 1.380
C6=N7: 1.289
N7-C8: 1.367
C8:N9: 1.320
N9:N10: 1.361
N10:N11: 1.287
N11:N12: 1.344
C6-C13: 1.467
C13:C14: 1.363
C14:O15: 1.347
O15:C16: 1.365
C16:C17: 1.348
C17-F18: 1.330
N12:C8: 1.345
C17:C13: 1.432

angle: value (degrees)
N1-N2-C3: 119.1
N1-N2-C6: 118.9
C3-N2-C6: 121.5
N2-C3-N4: 118.7
C3-N4-O5: 109.2
N2-C6-N7: 116.8
N2-C6-C13: 115.1
N7-C6-C13: 128.0
C6-N7-C8: 122.7
N7-C8-N9: 130.6
N7-C8-N12: 121.4
N9-C8-N12: 107.6
C8-N9-N10: 105.9
N9-N10-N11: 111.3

NN(/C=N\O)/C(=N/c1nnn[nH]1)c1cocc1F:

bond: length (Å)
N1-N2: 1.423
N2-C3: 1.402
C3=N4: 1.275
N4-O5: 1.398
N2-C6: 1.365
C6=N7: 1.295
N7-C8: 1.372
C8:N9: 1.319
N9:N10: 1.361
N10:N11: 1.288
N11:N12: 1.345
C6-C13: 1.466
C13:C14: 1.361
C14:O15: 1.346
O15:C16: 1.365
C16:C17: 1.349
C17-F18: 1.325
N12:C8: 1.343
C17:C13: 1.429

angle: value (degrees)
N1-N2-C3: 115.7
N1-N2-C6: 118.0
C3-N2-C6: 122.0
N2-C3-N4: 125.5
C3-N4-O5: 112.1
N2-C6-N7: 117.5
N2-C6-C13: 116.3
N7-C6-C13: 126.2
C6-N7-C8: 120.0
N7-C8-N9: 130.7
N7-C8-N12: 121.2
N9-C8-N12: 108.0
C8-N9-N10: 105.7
N9-N10-N11: 111.4

NN(/C=N\O)/C(=N\c1nnn[nH]1)c1cocc1F:

bond: length (Å)
N1-N2: 1.405
N2-C3: 1.399
C3=N4: 1.276
N4-O5: 1.396
N2-C6: 1.371
C6=N7: 1.298
N7-C8: 1.365
C8:N9: 1.326
N9:N10: 1.360
N10:N11: 1.289
N11:N12: 1.341
C6-C13: 1.463
C13:C14: 1.361
C14:O15: 1.346
O15:C16: 1.365
C16:C17: 1.351
C17-F18: 1.329
N12:C8: 1.347
C17:C13: 1.431

angle: value (degrees)
N1-N2-C3: 112.7
N1-N2-C6: 122.7
C3-N2-C6: 124.5
N2-C3-N4: 127.7
C3-N4-O5: 112.8
N2-C6-N7: 127.3
N2-C6-C13: 116.2
N7-C6-C13: 116.3
C6-N7-C8: 123.7
N7-C8-N9: 133.1
N7-C8-N12: 119.6
N9-C8-N12: 107.1
C8-N9-N10: 106.2
N9-N10-N11: 111.1